## Computed dissociation curves (isolated molecules, molecules kept rigid in the shapes that they have in contact, zero with the same shapes far apart, machine-learned potential, ±0.1 kcal/mol)

### NCO[SiH2]CF and C=C, Si···C

distance (Å): interaction energy (kcal/mol)
- 3.65: -1.8
- 3.85: -2.7
- 4.05: -2.9
- 4.25: -2.8
- 4.45: -2.5
- 4.75: -2.0
- 5.05: -1.5
- 5.55: -0.9
- 6.05: -0.4
- 7.05: -0.1
- 8.05: 0.0
- 10.05: 0.0

### CN(C)CC=N and Fc1ccccc1, N···C

- 3.04: -2.4
- 3.24: -3.6
- 3.44: -3.9
- 3.64: -3.8
- 3.84: -3.4
- 4.14: -2.8
- 4.44: -2.2
- 4.94: -1.5
- 5.44: -1.0
- 6.44: -0.4
- 7.44: -0.2
- 9.44: -0.1